Reaction thermochemistry, computed (isolated molecules, 298.15 K, from a machine-learned potential, ±0.03 eV)

reaction: ΔH (eV)
C=CC=C(C=O)OC(F)(F)F + CO = C=CC=C(OC(F)(F)F)C(O)OC: -0.395
C=CC=C(C=O)OC(F)(F)F + BrBr = C=CC(Br)C(Br)(C=O)OC(F)(F)F: -0.596